Bonds broken and formed, calculated (gas phase, 298.15 K, bond dissociation enthalpies in kcal/mol, machine-learned potential, ±0.6 kcal/mol)

CN(C)c1ccc2ccc(CN)nc2c1 + chloromethane, CCl -> methane, C + CN(C)c1cc(Cl)c2ccc(CN)nc2c1: ΔH -5.4 kcal/mol
  broken: H-C in CN(C)c1ccc2ccc(CN)nc2c1 112.6, C-Cl in chloromethane, CCl 83.6
  formed: H-C in methane, C 104.7, C-Cl in CN(C)c1cc(Cl)c2ccc(CN)nc2c1 96.9

CN(C)c1ccc2ccc(S)cc2n1 + chlorine, ClCl -> CN(CCl)c1ccc2ccc(S)cc2n1 + hydrogen chloride, Cl: ΔH -32.5 kcal/mol
  broken: C-H in CN(C)c1ccc2ccc(S)cc2n1 90.4, Cl-Cl in chlorine, ClCl 57.8
  formed: C-Cl in CN(CCl)c1ccc2ccc(S)cc2n1 77.7, H-Cl in hydrogen chloride, Cl 103.0

COC(=O)c1ccc2ccc(Br)nc2c1 + methane, C -> bromomethane, CBr + COC(=O)c1ccc2cccnc2c1: ΔH 5.3 kcal/mol
  broken: Br-C in COC(=O)c1ccc2ccc(Br)nc2c1 77.1, C-H in methane, C 104.7
  formed: Br-C in bromomethane, CBr 70.2, C-H in COC(=O)c1ccc2cccnc2c1 106.3